Conformers of C=C[C@H](CF)N/C=C\CN (calculated, isolated molecules, atoms numbered as in the SMILES, hydrogens last, from a machine-learned potential, ±0.004 eV)

conformer: shape | relative energy (eV)
- 1: C1-C2-C3-C4 135°; C2-C3-C4-F5 -64°; C2-C3-N6-C7 -162°; C3-N6-C7-C8 -142°; C7-C8-C9-N10 -49°; hydrogen bond N6-H···N10 2.20 Å | 0.000
- 2: C1-C2-C3-C4 1°; C2-C3-C4-F5 175°; C2-C3-N6-C7 -157°; C3-N6-C7-C8 -160°; C7-C8-C9-N10 48°; hydrogen bond N6-H···N10 2.14 Å | 0.010
- 3: C1-C2-C3-C4 -4°; C2-C3-C4-F5 68°; C2-C3-N6-C7 -160°; C3-N6-C7-C8 -150°; C7-C8-C9-N10 -44°; hydrogen bond N6-H···N10 2.17 Å | 0.020
- 4: C1-C2-C3-C4 133°; C2-C3-C4-F5 62°; C2-C3-N6-C7 -166°; C3-N6-C7-C8 -153°; C7-C8-C9-N10 -116° | 0.095
- 5: C1-C2-C3-C4 -115°; C2-C3-C4-F5 -55°; C2-C3-N6-C7 -165°; C3-N6-C7-C8 153°; C7-C8-C9-N10 36°; hydrogen bond N6-H···N10 2.16 Å | 0.096